Geometry and vibrations (calculated, isolated molecules, Å, at the energy minimum)

O=C(O)CC(=O)[C@@H]1CCC[C@H]1F, C8H11FO3

23
O=C(O)CC(=O)[C@@H]1CCC[C@H]1F C8H11FO3
O -2.6075 2.5052 -1.1390
O -1.1437 4.1359 -0.7884
H -1.1676 -1.8710 1.0396
C -1.5075 3.0121 -0.5830
C -0.8963 0.6127 0.2280
H -0.1864 -2.2506 -1.1515
C -0.1041 -1.6987 0.8984
F 0.5467 -2.1535 2.0481
H 0.5930 0.1785 1.6801
H 0.6048 -3.4651 -0.1333
C 0.2506 -0.2197 0.7243
C 0.4886 -2.3978 -0.3057
H 1.0231 0.2279 -1.2745
H 0.3071 2.3943 0.3432
H -1.0910 2.3504 1.3857
H 2.2248 0.4511 -0.0113
H -2.6640 1.5572 -0.9078
C -0.7418 2.1080 0.3765
H 2.2347 -1.8244 -1.5097
C 1.7975 -1.6452 -0.5301
H 2.5241 -1.9415 0.2258
O -1.8840 0.1125 -0.2826
C 1.3989 -0.1785 -0.3328

Frequencies (harmonic, cm-1): 22, 40, 59, 89, 138, 191, 224, 260, 290, 400, 409, 430, 499, 573, 622, 638, 699, 769, 827, 852, 865, 878, 898, 922, 944, 959, 962, 1004, 1043, 1076, 1089, 1129, 1176, 1205, 1219, 1232, 1274, 1299, 1308, 1319, 1343, 1354, 1368, 1374, 1412, 1433, 1458, 1482, 1497, 1513, 1742, 1841, 3040, 3043, 3055, 3070, 3079, 3118, 3124, 3125, 3127, 3132, 3505
Zero-point energy: 491 kJ/mol
Entropy at 298.15 K (vibrations below 60 cm^-1 counted as 60): 447.3 J/(mol K)
Rotational constants (GHz): 2.095, 0.459, 0.441

O=C(O)CC(=O)N[C@@]1(C(F)(F)F)CC[C@H]1O, C8H10F3NO4

26
O=C(O)CC(=O)N[C@@]1(C(F)(F)F)CC[C@H]1O C8H10F3NO4
C 0.4132 -0.2422 -2.2156
H 3.0956 -1.6908 -1.2825
F 0.3760 1.0302 -2.6355
C 1.1361 -1.7671 -0.2838
C 2.1806 0.1348 -0.4387
H -2.9960 0.2041 1.8186
H 2.6468 0.7689 -1.1881
C 0.7323 -0.3161 -0.7314
O -2.8495 2.5294 2.5529
C -1.4488 -0.1691 0.4164
H -2.5125 3.3854 2.8486
N -0.2960 0.3829 -0.0058
O 0.8165 -2.0465 1.0472
H -0.1555 1.3617 0.2077
F -0.7671 -0.7891 -2.5022
H 2.2283 0.6187 0.5335
O -1.7391 -1.3509 0.2974
F 1.3373 -0.8728 -2.9519
C -1.9926 2.0757 1.6289
H -0.1410 -2.1710 1.0681
H 0.7943 -2.5521 -0.9582
C 2.6121 -1.3481 -0.3732
H 3.1940 -1.6405 0.4952
H -3.1986 1.0080 0.2849
C -2.4636 0.7668 1.0572
O -1.0029 2.6897 1.3103

Frequencies (harmonic, cm-1): 19, 45, 57, 72, 105, 108, 128, 177, 205, 243, 275, 297, 317, 349, 386, 406, 448, 461, 487, 557, 577, 586, 606, 644, 653, 682, 704, 718, 734, 808, 845, 892, 921, 939, 964, 970, 999, 1036, 1110, 1135, 1164, 1170, 1201, 1219, 1230, 1239, 1245, 1253, 1284, 1290, 1302, 1313, 1354, 1378, 1419, 1440, 1448, 1475, 1497, 1592, 1731, 1802, 3060, 3072, 3087, 3102, 3144, 3146, 3168, 3525, 3734, 3760
Zero-point energy: 505 kJ/mol
Entropy at 298.15 K (vibrations below 60 cm^-1 counted as 60): 517.1 J/(mol K)
Rotational constants (GHz): 0.845, 0.349, 0.323

O=C(O)CC(=O)Nc1nnns1, C4H4N4O3S

16
O=C(O)CC(=O)Nc1nnns1 C4H4N4O3S
C -0.0677 1.0929 1.6760
O -1.4073 -1.1768 0.9478
H 0.6942 0.8575 -0.2274
N 0.0431 0.4803 0.4526
N -0.4948 1.8929 3.8690
C -0.4899 -1.2305 -1.2379
N 0.3386 2.6010 3.2112
C -0.6522 -0.6524 0.1527
O 0.8170 -1.5666 -3.1471
H 1.5370 -1.1995 -3.6771
C 0.6500 -0.7547 -2.0978
S -1.0487 0.5826 2.9696
H -0.4457 -2.3129 -1.1423
H -1.4136 -1.0191 -1.7812
O 1.3284 0.2272 -1.9193
N 0.6114 2.1781 1.9511

Frequencies (harmonic, cm-1): 21, 55, 87, 104, 108, 192, 307, 321, 361, 417, 478, 558, 584, 618, 651, 665, 670, 683, 721, 748, 798, 913, 942, 967, 991, 1083, 1170, 1233, 1250, 1284, 1308, 1347, 1424, 1443, 1471, 1572, 1746, 1807, 3066, 3132, 3498, 3761
Zero-point energy: 267 kJ/mol
Entropy at 298.15 K (vibrations below 60 cm^-1 counted as 60): 435.5 J/(mol K)
Rotational constants (GHz): 2.294, 0.426, 0.361

O=C(O)CC(=O)c1nncc2ccncc12, C10H7N3O3

23
O=C(O)CC(=O)c1nncc2ccncc12 C10H7N3O3
H 0.1254 3.2768 3.4901
C -1.4670 -0.7606 1.9049
N -0.5035 -1.5890 -0.0077
N -1.4187 -1.6970 0.9952
N 1.0706 2.5955 1.7845
C 1.1588 1.6398 0.8840
C 0.3295 0.4878 0.9027
H -1.6276 -1.2526 -4.3210
C -0.3449 -0.8906 -3.0187
C 1.3052 -0.6494 -1.1908
H -2.2157 -0.8954 2.6760
C 0.8875 -1.4752 -2.3848
H -1.4324 1.3516 3.6862
O 2.3770 -0.0908 -1.1416
C -0.6250 0.3835 1.9219
H 1.7002 -1.4686 -3.1089
C -0.7074 1.4040 2.8864
C 0.3300 -0.5765 -0.0482
O -0.8582 -1.7059 -3.9530
H 1.8994 1.7603 0.1088
H 0.6765 -2.5010 -2.0897
O -0.8108 0.1858 -2.7504
C 0.1513 2.4671 2.7740

Frequencies (harmonic, cm-1): 18, 38, 58, 91, 130, 168, 184, 222, 290, 354, 374, 394, 451, 465, 495, 507, 530, 575, 602, 628, 659, 676, 723, 760, 815, 825, 835, 898, 914, 950, 955, 964, 1004, 1006, 1015, 1070, 1161, 1178, 1196, 1237, 1253, 1302, 1312, 1330, 1361, 1384, 1411, 1423, 1441, 1455, 1515, 1579, 1619, 1656, 1768, 1812, 3086, 3146, 3174, 3187, 3205, 3228, 3767
Zero-point energy: 430 kJ/mol
Entropy at 298.15 K (vibrations below 60 cm^-1 counted as 60): 474.9 J/(mol K)
Rotational constants (GHz): 1.037, 0.377, 0.322

O=C(O)C[C@@H](C(=O)O)C(=O)C(F)(F)c1nnc([N+](=O)[O-])s1, C8H5F2N3O7S

26
O=C(O)C[C@@H](C(=O)O)C(=O)C(F)(F)c1nnc([N+](=O)[O-])s1 C8H5F2N3O7S
C -1.2792 -0.0572 -1.5256
C -1.5598 1.0527 -0.5507
N -1.5037 -3.0154 -3.8036
H 1.3635 -2.3025 1.6273
C 1.3117 1.3555 2.9344
N -0.1396 -1.1694 -3.0612
C 1.8238 1.3643 1.5200
N -0.1634 -0.1148 -2.1974
O -0.6050 2.4943 1.0364
O -0.5268 -1.2885 0.8418
O 0.4301 0.6415 3.3355
S -2.4250 -1.2784 -1.8828
O -2.6043 -3.5278 -3.6363
C 0.5486 -0.7634 0.9680
C -1.2472 -1.8314 -2.9890
H 1.9887 2.3925 1.2077
H 1.3019 0.6040 -0.4198
O 1.6399 -1.4045 1.4019
C 0.8560 0.6664 0.5783
H 1.6024 2.1403 4.5996
F -1.8745 2.1578 -1.2641
C -0.4242 1.4716 0.4352
O 1.9789 2.2183 3.7136
H 2.7862 0.8545 1.5101
F -2.6464 0.7270 0.1791
O -0.6327 -3.3874 -4.5586

Frequencies (harmonic, cm-1): 18, 36, 42, 44, 53, 80, 85, 107, 118, 136, 138, 157, 219, 239, 249, 272, 288, 305, 338, 381, 401, 423, 442, 497, 508, 511, 543, 571, 590, 613, 645, 667, 670, 690, 698, 735, 749, 799, 829, 835, 842, 924, 949, 1014, 1052, 1098, 1122, 1138, 1174, 1178, 1190, 1227, 1242, 1295, 1311, 1324, 1350, 1379, 1400, 1442, 1462, 1474, 1501, 1618, 1798, 1805, 1820, 3045, 3089, 3142, 3765, 3769
Zero-point energy: 405 kJ/mol
Entropy at 298.15 K (vibrations below 60 cm^-1 counted as 60): 606.5 J/(mol K)
Rotational constants (GHz): 0.617, 0.169, 0.152

O=C(O)C[C@@H](C(=O)O)c1cccc2ccccc12, C14H12O4

30
O=C(O)C[C@@H](C(=O)O)c1cccc2ccccc12 C14H12O4
C -0.5844 -1.2541 -1.8544
H 0.7334 1.9503 -4.9472
H 0.0041 2.1114 -1.4723
O -1.0823 0.9699 -3.9964
C -1.0623 0.4609 2.9950
H -3.0103 1.2422 2.6302
C 1.2001 -0.4728 3.2494
C -0.0816 1.2867 -3.4083
O -1.5227 -2.1194 -1.4386
C -0.8342 0.1401 -1.3154
C 0.2246 -0.2127 1.0133
C -2.0050 0.7044 0.7964
H -2.8389 1.0064 0.1762
C 0.1197 -0.0728 2.4253
C -0.8755 0.1987 0.1981
C 0.1471 1.1304 -1.9293
H -1.1223 0.5599 4.0707
C 1.4210 -0.7665 0.4847
O 0.3246 -1.5696 -2.5783
C 2.3432 -0.9979 2.7074
C -2.1062 0.8393 2.1968
H 1.5315 -0.9063 -0.5800
H -1.3018 -2.9727 -1.8325
H 1.1833 0.8489 -1.7626
H 3.1612 -1.3000 3.3456
C 2.4493 -1.1480 1.3094
O 0.9676 1.8716 -4.0137
H 1.1016 -0.3570 4.3208
H 3.3480 -1.5693 0.8820
H -1.8328 0.3980 -1.6724

Frequencies (harmonic, cm-1): 34, 41, 55, 69, 78, 117, 155, 174, 187, 233, 278, 299, 366, 417, 433, 474, 481, 509, 525, 529, 542, 592, 611, 632, 650, 659, 669, 713, 748, 776, 791, 809, 815, 847, 882, 893, 923, 930, 978, 991, 1005, 1012, 1039, 1074, 1093, 1118, 1159, 1162, 1185, 1188, 1191, 1222, 1235, 1246, 1280, 1297, 1321, 1340, 1383, 1404, 1413, 1430, 1437, 1462, 1480, 1499, 1555, 1628, 1641, 1672, 1806, 1817, 3067, 3072, 3141, 3175, 3176, 3181, 3190, 3204, 3204, 3219, 3771, 3772
Zero-point energy: 615 kJ/mol
Entropy at 298.15 K (vibrations below 60 cm^-1 counted as 60): 521.2 J/(mol K)
Rotational constants (GHz): 0.705, 0.286, 0.260